Enthalpies of homolysis of FC(F)(F)c1ccc(C2CSCS2)cc1, computed (isolated molecules, 298.15 K, from a machine-learned potential, ±0.6 kcal/mol):

| bond | radicals formed | enthalpy of homolysis (kcal/mol) |
| --- | --- | --- |
| C-H | FC(F)(F)c1ccc([C]2CSCS2)cc1 + [H] | 81.1 |
| C-H | FC(F)(F)c1ccc(C2CS[CH]S2)cc1 + [H] | 86.9 |
| C-H | FC(F)(F)c1ccc(C2[CH]SCS2)cc1 + [H] | 90.9 |
| C-C | FC(F)(F)c1cc[c]cc1 + [CH]1CSCS1 | 94.5 |
| C-C | F[C](F)F + [c]1ccc(C2CSCS2)cc1 | 110.8 |
| C-H | FC(F)(F)c1c[c]c(C2CSCS2)cc1 + [H] | 113.4 |
| C-H | FC(F)(F)c1[c]cc(C2CSCS2)cc1 + [H] | 114.0 |
| C-F | [F] + F[C](F)c1ccc(C2CSCS2)cc1 | 119.0 |